A relaxed molecule, calculated positions (Å). Atoms in the order of the SMILES, hydrogens last

Positions:
C1 1.78 2.06 1.20
C2 1.01 1.73 0.34
C3 0.07 1.34 -0.71
C4 -0.73 0.10 -0.39
O5 -1.91 -0.01 -0.51
O6 0.09 -0.90 0.04
C7 -0.55 -2.12 0.30
Br8 -0.74 -3.17 -1.33
H9 2.46 2.35 1.96
H10 0.61 1.15 -1.64
H11 -0.65 2.14 -0.90
H12 -1.54 -1.98 0.69
H13 0.10 -2.68 0.95

Bonds of each atom but hydrogen, with their lengths:
C1: C2 1.20, H9 1.06
C2: C1 1.20, C3 1.46
C3: C2 1.46, C4 1.51, H10 1.09, H11 1.09
C4: C3 1.51, O5 1.19, O6 1.36
O5: C4 1.19
O6: C4 1.36, C7 1.40
C7: O6 1.40, Br8 1.95, H12 1.07, H13 1.08
Br8: C7 1.95

Double bond: C4=O5
Triple bond: C1#C2

SMILES: C#CCC(=O)OCBr